Torsional energies of O=C(F)Cc1ccccc1, calculated (isolated molecules, the rest relaxed at each angle, atoms numbered as in the SMILES, hydrogens last, from a machine-learned potential, ±0.004 eV)

C2-C4-C5-C6 angle (degrees)	torsional energy (eV)
0	0.060
30	0.034
60	0.007
90	0.000
120	0.007
150	0.032
180	0.059
210	0.032
240	0.007
270	0.000
300	0.007
330	0.034